## Electron affinities of radicals (computed, gas phase, 298.15 K, machine-learned potential, ±0.5 kcal/mol)

| radical | anion | electron affinity (kcal/mol) |
| --- | --- | --- |
| C=Cn1c(Cl)cnc1[NH] | C=Cn1c(Cl)cnc1[NH-] | 45.8 |